## Effects of one substituent (computed, isolated molecules, 298.15 K, ±0.03 eV)

### Bond dissociation enthalpy

substituent	molecule	product	bond dissociation enthalpy (eV)
methyl	Cc1cccc(NC(=O)CC(F)(F)F)c1	Cc1c[c]cc(NC(=O)CC(F)(F)F)c1 + [H]	4.888
cyano	N#Cc1cccc(NC(=O)CC(F)(F)F)c1	N#Cc1c[c]cc(NC(=O)CC(F)(F)F)c1 + [H]	4.916
carbamoyl	NC(=O)c1cccc(NC(=O)CC(F)(F)F)c1	NC(=O)c1c[c]cc(NC(=O)CC(F)(F)F)c1 + [H]	4.907
acetamido	CC(=O)Nc1cccc(NC(=O)CC(F)(F)F)c1	CC(=O)Nc1c[c]cc(NC(=O)CC(F)(F)F)c1 + [H]	4.898
methylsulfonyl	CS(=O)(=O)c1cccc(NC(=O)CC(F)(F)F)c1	CS(=O)(=O)c1c[c]cc(NC(=O)CC(F)(F)F)c1 + [H]	4.910
fluoro	O=C(CC(F)(F)F)Nc1cccc(F)c1	O=C(CC(F)(F)F)Nc1c[c]cc(F)c1 + [H]	4.916
ethyl	CCc1cccc(NC(=O)CC(F)(F)F)c1	CCc1c[c]cc(NC(=O)CC(F)(F)F)c1 + [H]	4.892
hydroxy	O=C(CC(F)(F)F)Nc1cccc(O)c1	O=C(CC(F)(F)F)Nc1c[c]cc(O)c1 + [H]	4.903
methoxycarbonyl	COC(=O)c1cccc(NC(=O)CC(F)(F)F)c1	COC(=O)c1c[c]cc(NC(=O)CC(F)(F)F)c1 + [H]	4.902
ethynyl	C#Cc1cccc(NC(=O)CC(F)(F)F)c1	C#Cc1c[c]cc(NC(=O)CC(F)(F)F)c1 + [H]	4.901
vinyl	C=Cc1cccc(NC(=O)CC(F)(F)F)c1	C=Cc1c[c]cc(NC(=O)CC(F)(F)F)c1 + [H]	4.902
nitro	O=C(CC(F)(F)F)Nc1cccc([N+](=O)[O-])c1	O=C(CC(F)(F)F)Nc1c[c]cc([N+](=O)[O-])c1 + [H]	4.924

substituent	molecule	product	bond dissociation enthalpy (eV)
acetoxy	CC(=O)Nc1ccc2c(OC(C)=O)c[nH]c2c1	CC(=O)Nc1[c]c2[nH]cc(OC(C)=O)c2cc1 + [H]	4.957
tert-butyl	CC(=O)Nc1ccc2c(C(C)(C)C)c[nH]c2c1	CC(=O)Nc1[c]c2[nH]cc(C(C)(C)C)c2cc1 + [H]	4.945
nitro	CC(=O)Nc1ccc2c([N+](=O)[O-])c[nH]c2c1	CC(=O)Nc1[c]c2[nH]cc([N+](=O)[O-])c2cc1 + [H]	4.960
carbamoyl	CC(=O)Nc1ccc2c(C(N)=O)c[nH]c2c1	CC(=O)Nc1[c]c2[nH]cc(C(N)=O)c2cc1 + [H]	4.954
ethyl	CCc1c[nH]c2cc(NC(C)=O)ccc12	CCc1c[nH]c2[c]c(NC(C)=O)ccc12 + [H]	4.947
dimethylamino	CC(=O)Nc1ccc2c(N(C)C)c[nH]c2c1	CC(=O)Nc1[c]c2[nH]cc(N(C)C)c2cc1 + [H]	4.949
cyano	CC(=O)Nc1ccc2c(C#N)c[nH]c2c1	CC(=O)Nc1[c]c2[nH]cc(C#N)c2cc1 + [H]	4.956
vinyl	C=Cc1c[nH]c2cc(NC(C)=O)ccc12	C=Cc1c[nH]c2[c]c(NC(C)=O)ccc12 + [H]	4.949
hydroxy	CC(=O)Nc1ccc2c(O)c[nH]c2c1	CC(=O)Nc1[c]c2[nH]cc(O)c2cc1 + [H]	4.955
amino	CC(=O)Nc1ccc2c(N)c[nH]c2c1	CC(=O)Nc1[c]c2[nH]cc(N)c2cc1 + [H]	4.949
carboxy	CC(=O)Nc1ccc2c(C(=O)O)c[nH]c2c1	CC(=O)Nc1[c]c2[nH]cc(C(=O)O)c2cc1 + [H]	4.956
bromo	CC(=O)Nc1ccc2c(Br)c[nH]c2c1	CC(=O)Nc1[c]c2[nH]cc(Br)c2cc1 + [H]	4.952

### Deprotonation enthalpy

substituent	molecule	product	deprotonation enthalpy (eV)
cyclobutyl	CC(=O)CNC(=O)C(N)C1CCC1	CC(=O)CNC(=O)[C-](N)C1CCC1	16.003
chloro	CC(=O)CNC(=O)C(N)Cl	CC(=O)CNC(=O)[C-](N)Cl	15.773
methylsulfonyl	CC(=O)CNC(=O)C(N)S(C)(=O)=O	CC(=O)CNC(=O)[C-](N)S(C)(=O)=O	14.864
tert-butyl	CC(=O)CNC(=O)C(N)C(C)(C)C	CC(=O)CNC(=O)[C-](N)C(C)(C)C	16.033
hydroxymethyl	CC(=O)CNC(=O)C(N)CO	CC(=O)CNC(=O)[C-](N)CO	15.776
acetyl	CC(=O)CNC(=O)C(N)C(C)=O	CC(=O)CNC(=O)[C-](N)C(C)=O	14.812
amino	CC(=O)CNC(=O)C(N)N	CC(=O)CNC(=O)[C-](N)N	16.114
phenyl	CC(=O)CNC(=O)C(N)c1ccccc1	CC(=O)CNC(=O)[C-](N)c1ccccc1	15.270
isopropyl	CC(=O)CNC(=O)C(N)C(C)C	CC(=O)CNC(=O)[C-](N)C(C)C	16.010
nitro	CC(=O)CNC(=O)C(N)[N+](=O)[O-]	CC(=O)CNC(=O)[C-](N)[N+](=O)[O-]	14.194
formyl	CC(=O)CNC(=O)C(N)C=O	CC(=O)CNC(=O)[C-](N)C=O	14.642
carbamoyl	CC(=O)CNC(=O)C(N)C(N)=O	CC(=O)CNC(=O)[C-](N)C(N)=O	14.924